# Computed electron affinities of radicals (isolated molecules, 298.15 K, ±0.5 kcal/mol)

| radical | anion | electron affinity (kcal/mol) |
| --- | --- | --- |
| [CH2]C(=O)N1CCN(C(=O)OC)CC1 | [CH2-]C(=O)N1CCN(C(=O)OC)CC1 | 43.7 |
| COC(=O)N1CC[C](C#N)CC1 | COC(=O)N1CC[C-](C#N)CC1 | 36.6 |
| N#C[CH]NC[N+](=O)[O-] | N#C[CH-]NC[N+](=O)[O-] | 39.5 |